## Calculated enthalpies of isomers (gas phase, 298.15 K, ±0.2 kcal/mol)

### C6H10N2O2S

isomer	enthalpy above the lowest of these (kcal/mol)
CO/C(C[S@@](C)=O)=N\CC#N	3.5
CO/C(C[S@@](C)=O)=N/CC#N	0.0

### C10H10F3NO2Si

isomer	enthalpy above the lowest of these (kcal/mol)
O=C(Cc1ccc(C(F)(F)F)cc1)O/N=C/[SiH3]	0.3
O=C(Cc1ccc(C(F)(F)F)cc1)O/N=C\[SiH3]	0.0